## Electron affinities of radicals, computed (isolated molecules, 298.15 K, from a machine-learned potential, ±0.5 kcal/mol)

radical: anion, electron affinity (kcal/mol)
[NH]C1CC(=O)N(Cl)C1: [NH-]C1CC(=O)N(Cl)C1, 38.6
C=C([CH]C(C)=O)C1CC1: C=C([CH-]C(C)=O)C1CC1, 42.8
CCCOC(=O)[CH]CO: CCCOC(=O)[CH-]CO, 45.4
[CH2]C(=O)CC(=C)C1CC1: C=C(CC([CH2-])=O)C1CC1, 45.5
CC(C)(C)N1CC([O])C1: CC(C)(C)N1CC([O-])C1, 48.7
NC1[CH]C(=O)N(Cl)C1: NC1[CH-]C(=O)N(Cl)C1, 50.9
CCCOC(=O)CC[O]: CCCOC(=O)CC[O-], 52.3
CC#C[CH]C(=O)OO: CC#C[CH-]C(=O)OO, 52.7
CC#CCC(=O)O[O]: CC#CCC(=O)O[O-], 59.5
COC(C)([O])CF: COC(C)([O-])CF, 62.6
[O]B(O)CC[N+](=O)[O-]: O=[N+]([O-])CCB([O-])O, 83.6